Electron affinities of radicals, computed (isolated molecules, 298.15 K, ±0.5 kcal/mol)

radical: anion | electron affinity (kcal/mol)
O=[N+]([O-])C1=N[N]N=N1: O=[N+]([O-])c1nn[n-]n1 | 119.7